Geometry, computed (gas phase, Å, at the energy minimum)

24
C7H12N2O3
H -0.2676 -1.1797 -1.7385
H 1.8722 -0.1651 -0.4750
C 1.1593 0.6558 -0.3599
H 3.1796 4.2125 1.1380
C -2.6907 -2.4372 -1.4073
H 4.1508 2.9807 1.9306
O -2.6807 -1.1053 0.5426
H 1.0063 1.7580 1.4102
H 2.4503 3.1994 2.3976
C -1.9949 -1.4239 -0.5470
C 2.7972 2.2337 0.4786
H -3.6110 -1.9839 -1.7791
N 1.6075 1.6003 0.6195
O 3.5237 2.0251 -0.4788
C 3.1532 3.2134 1.5678
N -3.0373 -3.6729 -0.7196
H -2.0655 -2.6669 -2.2675
O -0.7212 0.4655 1.0883
H -2.2004 -4.1291 -0.3803
C -0.7812 -0.8819 -0.8379
C -0.1806 0.0902 0.0387
H -3.6038 -3.4631 0.0918
H -2.1359 -0.4435 1.0338
H 1.0707 1.1179 -1.3467
SMILES: CC(=O)NCC(=O)/C=C(\O)CN

20
C6H9NO4
H 2.4529 -2.9932 2.3234
H 1.0096 -3.9503 2.0236
O 1.7305 -2.8211 -0.2971
N 0.5952 -1.1316 0.6592
O -1.8856 3.1267 -0.1504
H 0.1930 -0.7084 1.4776
C -0.6973 1.6088 -1.5088
H -0.3562 1.3465 -2.4952
C -1.4365 2.7446 -1.3170
C 1.2633 -2.3084 0.7068
H 1.3573 -0.1860 -1.0465
H 0.8714 -2.3823 2.8464
H -2.2689 4.2756 -1.9721
O -1.7506 3.5438 -2.3262
C 1.3965 -2.9357 2.0712
C -0.4071 0.8040 -0.3737
O -0.7938 1.0924 0.7794
H -0.1146 -1.0901 -1.3078
C 0.4016 -0.4506 -0.5877
H -1.5607 2.4154 0.4949
SMILES: CC(=O)NCC(=O)C=C(O)O

27
C8H14NO3P
N 2.6219 -1.4963 0.3094
H 5.6032 -2.1230 0.7434
O 0.6785 -0.0052 1.2761
H -4.1574 1.2955 1.0026
C 0.5549 -0.2778 0.0754
C 1.6039 -1.1077 -0.6208
H 1.1262 -1.9803 -1.0736
O -1.5542 1.2783 1.1311
C -2.9393 3.2615 -0.7166
H -5.2780 1.3617 -0.3769
H -3.8633 3.7274 -1.0580
H -2.8375 3.4053 0.3576
C 3.6541 -2.2845 -0.0779
C -4.3371 0.9494 -0.0137
O 3.7571 -2.6874 -1.2245
H -0.6377 -0.0933 -1.7534
H 4.8381 -3.6870 0.9850
P -3.0008 1.4787 -1.1581
H 2.5256 -1.1670 1.2547
H 2.0194 -0.5281 -1.4502
C -1.5645 0.9172 -0.1512
H -4.4185 -0.1364 -0.0194
C 4.6647 -2.6143 0.9915
C -0.5728 0.1697 -0.7087
H -2.1077 3.7410 -1.2300
H -0.7285 0.9034 1.5221
H 4.3496 -2.3007 1.9841
SMILES: CC(=O)NCC(=O)/C=C(\O)P(C)C

25
C7H11NO5S
N -0.3805 -1.1178 1.9809
H -1.6451 0.5228 1.6655
H 2.3454 1.2274 -1.2172
H 1.0234 -2.4752 3.6143
C -1.1739 -0.2982 1.1166
C -0.5992 1.4884 -2.1546
S 0.8880 0.8982 -3.0159
O 0.9747 -0.5208 -2.9282
C -1.0213 1.1419 -0.9270
C -0.3097 0.2799 0.0215
H -0.2198 -3.7305 3.4958
H 0.5894 -1.2286 1.7380
C -0.0268 -2.6994 3.7868
O 0.8828 0.0387 -0.0308
H -1.9970 1.5089 -0.6338
C 2.2563 1.6513 -2.2105
H 2.0952 2.7257 -2.1936
C -0.9507 -1.8008 3.0051
H -0.2564 -2.5998 4.8436
H 3.1158 1.4063 -2.8322
H -1.9924 -0.8655 0.6643
O 0.7415 1.5357 -4.3039
O -2.1390 -1.6972 3.2574
H -0.8740 2.3243 -3.8028
O -1.3266 2.2844 -2.9392
SMILES: CC(=O)NCC(=O)/C=C(/O)S(C)(=O)=O